# Bond dissociation enthalpies (calculated, isolated molecules, 298.15 K, some bonds left out, ±2 kJ/mol)

## CC(=O)NC1COC(C=O)C1

{"bond": "C-C", "radicals_formed": "[CH3] (methyl radical) + O=[C]NC1COC(C=O)C1", "bond_dissociation_enthalpy_kj_per_mol": 373}
{"bond": "C-N", "radicals_formed": "C[C]=O (acetyl radical) + [NH]C1COC(C=O)C1", "bond_dissociation_enthalpy_kj_per_mol": 409}
{"bond": "C-N", "radicals_formed": "CC([NH])=O + O=CC1C[CH]CO1", "bond_dissociation_enthalpy_kj_per_mol": 402}
{"bond": "C-C", "radicals_formed": "CC(=O)NC1C[CH]OC1 + [CH]=O (formyl radical)", "bond_dissociation_enthalpy_kj_per_mol": 330}
{"bond": "C-H", "radicals_formed": "[CH2]C(=O)NC1COC(C=O)C1 + [H] (hydrogen atom)", "bond_dissociation_enthalpy_kj_per_mol": 412}
{"bond": "N-H", "radicals_formed": "CC(=O)[N]C1COC(C=O)C1 + [H] (hydrogen atom)", "bond_dissociation_enthalpy_kj_per_mol": 450}
{"bond": "C-H", "radicals_formed": "CC(=O)N[C]1COC(C=O)C1 + [H] (hydrogen atom)", "bond_dissociation_enthalpy_kj_per_mol": 398}
{"bond": "C-H", "radicals_formed": "CC(=O)NC1[CH]OC(C=O)C1 + [H] (hydrogen atom)", "bond_dissociation_enthalpy_kj_per_mol": 400}
{"bond": "C-H", "radicals_formed": "CC(=O)NC1CO[C](C=O)C1 + [H] (hydrogen atom)", "bond_dissociation_enthalpy_kj_per_mol": 333}
{"bond": "C-H", "radicals_formed": "CC(=O)NC1COC([C]=O)C1 + [H] (hydrogen atom)", "bond_dissociation_enthalpy_kj_per_mol": 379}
{"bond": "C-H", "radicals_formed": "CC(=O)NC1[CH]C(C=O)OC1 + [H] (hydrogen atom)", "bond_dissociation_enthalpy_kj_per_mol": 423}

## C#Cc1cccc(C(=O)NCS)c1

{"bond": "C-C", "radicals_formed": "[C]#C + O=C(NCS)c1c[c]ccc1", "bond_dissociation_enthalpy_kj_per_mol": 585}
{"bond": "C-C", "radicals_formed": "C#Cc1c[c]ccc1 + O=[C]NCS", "bond_dissociation_enthalpy_kj_per_mol": 429}
{"bond": "C-N", "radicals_formed": "C#Cc1cccc([C]=O)c1 + [NH]CS", "bond_dissociation_enthalpy_kj_per_mol": 405}
{"bond": "C-N", "radicals_formed": "C#Cc1cccc(C([NH])=O)c1 + [CH2]S", "bond_dissociation_enthalpy_kj_per_mol": 374}
{"bond": "C-S", "radicals_formed": "C#Cc1cccc(C(=O)N[CH2])c1 + [SH] (sulfanyl radical)", "bond_dissociation_enthalpy_kj_per_mol": 288}
{"bond": "C-H", "radicals_formed": "[C]#Cc1cccc(C(=O)NCS)c1 + [H] (hydrogen atom)", "bond_dissociation_enthalpy_kj_per_mol": 550}
{"bond": "C-H", "radicals_formed": "C#Cc1[c]ccc(C(=O)NCS)c1 + [H] (hydrogen atom)", "bond_dissociation_enthalpy_kj_per_mol": 478}
{"bond": "C-H", "radicals_formed": "C#Cc1c[c]cc(C(=O)NCS)c1 + [H] (hydrogen atom)", "bond_dissociation_enthalpy_kj_per_mol": 473}
{"bond": "C-H", "radicals_formed": "C#Cc1cc[c]c(C(=O)NCS)c1 + [H] (hydrogen atom)", "bond_dissociation_enthalpy_kj_per_mol": 467}
{"bond": "N-H", "radicals_formed": "C#Cc1cccc(C(=O)[N]CS)c1 + [H] (hydrogen atom)", "bond_dissociation_enthalpy_kj_per_mol": 444}
{"bond": "C-H", "radicals_formed": "C#Cc1cccc(C(=O)N[CH]S)c1 + [H] (hydrogen atom)", "bond_dissociation_enthalpy_kj_per_mol": 385}
{"bond": "S-H", "radicals_formed": "C#Cc1cccc(C(=O)NC[S])c1 + [H] (hydrogen atom)", "bond_dissociation_enthalpy_kj_per_mol": 371}
{"bond": "C-H", "radicals_formed": "C#Cc1[c]c(C(=O)NCS)ccc1 + [H] (hydrogen atom)", "bond_dissociation_enthalpy_kj_per_mol": 470}

## CC(C)c1ccc(Br)[nH]1

{"bond": "C-C", "radicals_formed": "[CH3] (methyl radical) + C[CH]c1ccc(Br)[nH]1", "bond_dissociation_enthalpy_kj_per_mol": 311}
{"bond": "C-C", "radicals_formed": "C[CH]C (isopropyl radical) + Brc1cc[c][nH]1", "bond_dissociation_enthalpy_kj_per_mol": 456}
{"bond": "C-Br", "radicals_formed": "CC(C)c1cc[c][nH]1 + [Br] (bromine atom)", "bond_dissociation_enthalpy_kj_per_mol": 364}
{"bond": "C-H", "radicals_formed": "[CH2]C(C)c1ccc(Br)[nH]1 + [H] (hydrogen atom)", "bond_dissociation_enthalpy_kj_per_mol": 424}
{"bond": "C-H", "radicals_formed": "C[C](C)c1ccc(Br)[nH]1 + [H] (hydrogen atom)", "bond_dissociation_enthalpy_kj_per_mol": 350}
{"bond": "C-H", "radicals_formed": "CC(C)c1[c]cc(Br)[nH]1 + [H] (hydrogen atom)", "bond_dissociation_enthalpy_kj_per_mol": 499}
{"bond": "C-H", "radicals_formed": "CC(C)c1c[c]c(Br)[nH]1 + [H] (hydrogen atom)", "bond_dissociation_enthalpy_kj_per_mol": 504}
{"bond": "N-H", "radicals_formed": "CC(C)C1=CC=C(Br)[N]1 + [H] (hydrogen atom)", "bond_dissociation_enthalpy_kj_per_mol": 364}

## CC(=O)OCC=CC1CCC1

{"bond": "C-C", "radicals_formed": "[CH3] (methyl radical) + O=[C]OCC=CC1CCC1", "bond_dissociation_enthalpy_kj_per_mol": 393}
{"bond": "C-O", "radicals_formed": "C[C]=O (acetyl radical) + [O]CC=CC1CCC1", "bond_dissociation_enthalpy_kj_per_mol": 419}
{"bond": "C-O", "radicals_formed": "CC([O])=O + [CH2]C=CC1CCC1", "bond_dissociation_enthalpy_kj_per_mol": 307}
{"bond": "C-C", "radicals_formed": "[CH2]OC(C)=O + [CH]=CC1CCC1", "bond_dissociation_enthalpy_kj_per_mol": 420}
{"bond": "C-C", "radicals_formed": "[CH]=CCOC(C)=O + [CH]1CCC1", "bond_dissociation_enthalpy_kj_per_mol": 430}
{"bond": "C-H", "radicals_formed": "[CH2]C(=O)OCC=CC1CCC1 + [H] (hydrogen atom)", "bond_dissociation_enthalpy_kj_per_mol": 412}
{"bond": "C-H", "radicals_formed": "CC(=O)O[CH]C=CC1CCC1 + [H] (hydrogen atom)", "bond_dissociation_enthalpy_kj_per_mol": 348}
{"bond": "C-H", "radicals_formed": "CC(=O)OC[C]=CC1CCC1 + [H] (hydrogen atom)", "bond_dissociation_enthalpy_kj_per_mol": 460}
{"bond": "C-H", "radicals_formed": "CC(=O)OCC=[C]C1CCC1 + [H] (hydrogen atom)", "bond_dissociation_enthalpy_kj_per_mol": 453}
{"bond": "C-H", "radicals_formed": "CC(=O)OCC=C[C]1CCC1 + [H] (hydrogen atom)", "bond_dissociation_enthalpy_kj_per_mol": 355}
{"bond": "C-H", "radicals_formed": "CC(=O)OCC=CC1[CH]CC1 + [H] (hydrogen atom)", "bond_dissociation_enthalpy_kj_per_mol": 421}
{"bond": "C-H", "radicals_formed": "CC(=O)OCC=CC1C[CH]C1 + [H] (hydrogen atom)", "bond_dissociation_enthalpy_kj_per_mol": 420}

## COc1ccc(C)nc1

{"bond": "C-O", "radicals_formed": "[CH3] (methyl radical) + Cc1ccc([O])cn1", "bond_dissociation_enthalpy_kj_per_mol": 268}
{"bond": "C-C", "radicals_formed": "COc1cc[c]nc1 + [CH3] (methyl radical)", "bond_dissociation_enthalpy_kj_per_mol": 418}
{"bond": "C-H", "radicals_formed": "COc1c[c]c(C)nc1 + [H] (hydrogen atom)", "bond_dissociation_enthalpy_kj_per_mol": 469}
{"bond": "C-H", "radicals_formed": "[CH2]c1ccc(OC)cn1 + [H] (hydrogen atom)", "bond_dissociation_enthalpy_kj_per_mol": 377}

## O=[N+]([O-])c1nc(O)cs1

{"bond": "C-O", "radicals_formed": "O=[N+]([O-])c1n[c]cs1 + [OH] (hydroxyl radical)", "bond_dissociation_enthalpy_kj_per_mol": 487}
{"bond": "O-H", "radicals_formed": "[O]c1csc([N+](=O)[O-])n1 + [H] (hydrogen atom)", "bond_dissociation_enthalpy_kj_per_mol": 369}
{"bond": "C-H", "radicals_formed": "O=[N+]([O-])c1nc(O)[c]s1 + [H] (hydrogen atom)", "bond_dissociation_enthalpy_kj_per_mol": 504}
{"bond": "C-N", "radicals_formed": "O=[N+][O-] + Oc1cs[c]n1", "bond_dissociation_enthalpy_kj_per_mol": 278}

## CC(=O)NCC=NCOC(C)=O

{"bond": "C-C", "radicals_formed": "[CH3] (methyl radical) + CC(=O)OCN=CCN[C]=O", "bond_dissociation_enthalpy_kj_per_mol": 372}
{"bond": "C-N", "radicals_formed": "C[C]=O (acetyl radical) + CC(=O)OCN=CC[NH]", "bond_dissociation_enthalpy_kj_per_mol": 410}
{"bond": "C-N", "radicals_formed": "CC([NH])=O + [CH2]C=NCOC(C)=O", "bond_dissociation_enthalpy_kj_per_mol": 363}
{"bond": "C-C", "radicals_formed": "[CH2]NC(C)=O + [CH]=NCOC(C)=O", "bond_dissociation_enthalpy_kj_per_mol": 364}
{"bond": "C-N", "radicals_formed": "CC(=O)NCC=[N] + [CH2]OC(C)=O", "bond_dissociation_enthalpy_kj_per_mol": 329}
{"bond": "C-O", "radicals_formed": "[CH2]N=CCNC(C)=O + CC([O])=O", "bond_dissociation_enthalpy_kj_per_mol": 330}
{"bond": "C-O", "radicals_formed": "CC(=O)NCC=NC[O] + C[C]=O (acetyl radical)", "bond_dissociation_enthalpy_kj_per_mol": 408}
{"bond": "C-C", "radicals_formed": "CC(=O)NCC=NCO[C]=O + [CH3] (methyl radical)", "bond_dissociation_enthalpy_kj_per_mol": 395}
{"bond": "C-H", "radicals_formed": "[CH2]C(=O)NCC=NCOC(C)=O + [H] (hydrogen atom)", "bond_dissociation_enthalpy_kj_per_mol": 412}
{"bond": "N-H", "radicals_formed": "CC(=O)[N]CC=NCOC(C)=O + [H] (hydrogen atom)", "bond_dissociation_enthalpy_kj_per_mol": 457}
{"bond": "C-H", "radicals_formed": "CC(=O)N[CH]C=NCOC(C)=O + [H] (hydrogen atom)", "bond_dissociation_enthalpy_kj_per_mol": 333}
{"bond": "C-H", "radicals_formed": "CC(=O)NC[C]=NCOC(C)=O + [H] (hydrogen atom)", "bond_dissociation_enthalpy_kj_per_mol": 420}
{"bond": "C-H", "radicals_formed": "CC(=O)NCC=N[CH]OC(C)=O + [H] (hydrogen atom)", "bond_dissociation_enthalpy_kj_per_mol": 356}
{"bond": "C-H", "radicals_formed": "[CH2]C(=O)OCN=CCNC(C)=O + [H] (hydrogen atom)", "bond_dissociation_enthalpy_kj_per_mol": 412}

## C=COCC=CCC

{"bond": "C-O", "radicals_formed": "[CH]=C (vinyl radical) + CCC=CC[O]", "bond_dissociation_enthalpy_kj_per_mol": 423}
{"bond": "C-O", "radicals_formed": "C=C[O] + [CH2]C=CCC", "bond_dissociation_enthalpy_kj_per_mol": 212}
{"bond": "C-C", "radicals_formed": "[CH2]OC=C + [CH]=CCC", "bond_dissociation_enthalpy_kj_per_mol": 417}
{"bond": "C-C", "radicals_formed": "[CH]=CCOC=C + [CH2]C (ethyl radical)", "bond_dissociation_enthalpy_kj_per_mol": 422}
{"bond": "C-C", "radicals_formed": "[CH2]C=CCOC=C + [CH3] (methyl radical)", "bond_dissociation_enthalpy_kj_per_mol": 315}
{"bond": "C-H", "radicals_formed": "[CH]=COCC=CCC + [H] (hydrogen atom)", "bond_dissociation_enthalpy_kj_per_mol": 472}
{"bond": "C-H", "radicals_formed": "C=[C]OCC=CCC + [H] (hydrogen atom)", "bond_dissociation_enthalpy_kj_per_mol": 459}
{"bond": "C-H", "radicals_formed": "C=CO[CH]C=CCC + [H] (hydrogen atom)", "bond_dissociation_enthalpy_kj_per_mol": 349}
{"bond": "C-H", "radicals_formed": "C=COC[C]=CCC + [H] (hydrogen atom)", "bond_dissociation_enthalpy_kj_per_mol": 462}
{"bond": "C-H", "radicals_formed": "C=COCC=[C]CC + [H] (hydrogen atom)", "bond_dissociation_enthalpy_kj_per_mol": 454}
{"bond": "C-H", "radicals_formed": "C=COCC=C[CH]C + [H] (hydrogen atom)", "bond_dissociation_enthalpy_kj_per_mol": 356}
{"bond": "C-H", "radicals_formed": "[CH2]CC=CCOC=C + [H] (hydrogen atom)", "bond_dissociation_enthalpy_kj_per_mol": 427}